Computed vibrations of ON[C@H]1CCCN[C@H](O)CC1, C7H16N2O2 (gas phase, harmonic):

Vibrational wavenumbers, cm⁻¹: 55, 66, 151, 177, 199, 240, 270, 289, 308, 340, 362, 390, 411, 427, 483, 492, 536, 598, 641, 797, 831, 855, 874, 890, 943, 970, 1010, 1022, 1033, 1052, 1097, 1099, 1116, 1148, 1161, 1186, 1206, 1264, 1270, 1280, 1284, 1318, 1329, 1342, 1358, 1374, 1386, 1394, 1402, 1410, 1424, 1436, 1479, 1485, 1489, 1494, 1499, 1516, 1527, 2977, 2997, 3016, 3027, 3028, 3029, 3036, 3061, 3069, 3078, 3094, 3095, 3472, 3566, 3830, 3839
Zero-point energy: 638.2 kJ/mol
Entropy at 298.15 K (vibrations below 60 cm^-1 counted as 60): 435.0 J/(mol K)
Rotational constants (GHz): 1.590, 0.743, 0.552